Conformers, computed (gas phase, atoms numbered as in the SMILES, hydrogens last, ±0.4 kJ/mol)

CSC(F)(F)[C@]1(F)CCN[C@H]2CCS[C@H]21:

{"conformer": "1", "shape": "C1-S2-C3-F4 -173°; S2-C3-C6-F7 -67°; C3 on C6 equatorial; F7 on C6 axial; C12 on C11 axial; S14 on C15 equatorial", "relative_energy_kj_per_mol": 0.00}
{"conformer": "2", "shape": "C1-S2-C3-F4 -58°; S2-C3-C6-F7 -58°; C3 on C6 equatorial; F7 on C6 axial; C12 on C11 axial; S14 on C15 equatorial", "relative_energy_kj_per_mol": 0.87}
{"conformer": "3", "shape": "C1-S2-C3-F4 -171°; S2-C3-C6-F7 -69°", "relative_energy_kj_per_mol": 3.14}
{"conformer": "4", "shape": "C1-S2-C3-F4 -56°; S2-C3-C6-F7 53°; C3 on C6 equatorial; F7 on C6 axial; C12 on C11 axial; S14 on C15 equatorial", "relative_energy_kj_per_mol": 3.21}
{"conformer": "5", "shape": "C1-S2-C3-F4 -63°; S2-C3-C6-F7 179°; C3 on C6 equatorial; F7 on C6 axial; C12 on C11 axial; S14 on C15 equatorial", "relative_energy_kj_per_mol": 4.03}

CSC(F)(F)[C@]1(F)CCN[C@H]2CCS[C@@H]21:

{"conformer": "1", "shape": "C1-S2-C3-F4 65°; S2-C3-C6-F7 70°; C3 on C6 axial; F7 on C6 equatorial; C12 on C11 equatorial; S14 on C15 equatorial", "relative_energy_kj_per_mol": 0.00}
{"conformer": "2", "shape": "C1-S2-C3-F4 73°; S2-C3-C6-F7 -35°; C3 on C6 axial; F7 on C6 equatorial; C12 on C11 equatorial; S14 on C15 equatorial", "relative_energy_kj_per_mol": 0.47}
{"conformer": "3", "shape": "C1-S2-C3-F4 55°; S2-C3-C6-F7 -176°; C3 on C6 axial; F7 on C6 equatorial; C12 on C11 equatorial; S14 on C15 equatorial", "relative_energy_kj_per_mol": 1.51}

CSC(F)(F)[C@]1(F)CCN[C@@H]2CCS[C@H]21:

{"conformer": "1", "shape": "C1-S2-C3-F4 55°; S2-C3-C6-F7 -177°; C3 on C6 equatorial; F7 on C6 axial; C12 on C11 equatorial; S14 on C15 equatorial", "relative_energy_kj_per_mol": 0.00}
{"conformer": "2", "shape": "C1-S2-C3-F4 60°; S2-C3-C6-F7 -50°; C3 on C6 equatorial; F7 on C6 axial; C12 on C11 equatorial; S14 on C15 equatorial", "relative_energy_kj_per_mol": 0.73}
{"conformer": "3", "shape": "C1-S2-C3-F4 60°; S2-C3-C6-F7 58°; C3 on C6 equatorial; F7 on C6 axial; C12 on C11 equatorial; S14 on C15 equatorial", "relative_energy_kj_per_mol": 0.96}
{"conformer": "4", "shape": "C1-S2-C3-F4 -175°; S2-C3-C6-F7 -64°; C3 on C6 equatorial; F7 on C6 axial; C12 on C11 equatorial; S14 on C15 equatorial", "relative_energy_kj_per_mol": 1.54}
{"conformer": "5", "shape": "C1-S2-C3-F4 161°; S2-C3-C6-F7 60°; C3 on C6 equatorial; F7 on C6 axial; C12 on C11 equatorial; S14 on C15 equatorial", "relative_energy_kj_per_mol": 2.54}